**Conformers, calculated (gas phase, atoms numbered as in the SMILES, hydrogens last, from a machine-learned potential, ±0.4 kJ/mol)**

CC(C)(C)C[C@@H](CC=O)C(N)=O:

{"conformer": "1", "shape": "C1-C2-C5-C6 176°; C2-C5-C6-C7 160°; C5-C6-C7-C8 -162°; C6-C7-C8-O9 4°; C5-C6-C10-N11 143°; hydrogen bond N11-H···O9 2.22 Å", "energy_above_the_lowest_kj_per_mol": 0.0}
{"conformer": "2", "shape": "C1-C2-C5-C6 -56°; C2-C5-C6-C7 96°; C5-C6-C7-C8 -156°; C6-C7-C8-O9 1°; C5-C6-C10-N11 152°; hydrogen bond N11-H···O9 2.15 Å", "energy_above_the_lowest_kj_per_mol": 6.7}
{"conformer": "3", "shape": "C1-C2-C5-C6 66°; C2-C5-C6-C7 98°; C5-C6-C7-C8 -171°; C6-C7-C8-O9 3°; C5-C6-C10-N11 95°", "energy_above_the_lowest_kj_per_mol": 7.5}
{"conformer": "4", "shape": "C1-C2-C5-C6 177°; C2-C5-C6-C7 154°; C5-C6-C7-C8 54°; C6-C7-C8-O9 7°; C5-C6-C10-N11 -49°; hydrogen bond N11-H···O9 2.05 Å", "energy_above_the_lowest_kj_per_mol": 9.6}
{"conformer": "5", "shape": "C1-C2-C5-C6 40°; C2-C5-C6-C7 65°; C5-C6-C7-C8 179°; C6-C7-C8-O9 7°; C5-C6-C10-N11 99°", "energy_above_the_lowest_kj_per_mol": 12.4}

CC(C)(C)C[C@@H](CC=O)CC(=O)O:

{"conformer": "1", "shape": "C1-C2-C5-C6 174°; C2-C5-C6-C7 147°; C5-C6-C7-C8 -71°; C6-C7-C8-O9 -5°; C5-C6-C10-C11 167°", "energy_above_the_lowest_kj_per_mol": 0.0}
{"conformer": "2", "shape": "C1-C2-C5-C6 -55°; C2-C5-C6-C7 94°; C5-C6-C7-C8 -151°; C6-C7-C8-O9 15°; C5-C6-C10-C11 -179°", "energy_above_the_lowest_kj_per_mol": 2.3}
{"conformer": "3", "shape": "C1-C2-C5-C6 -174°; C2-C5-C6-C7 93°; C5-C6-C7-C8 -166°; C6-C7-C8-O9 -111°; C5-C6-C10-C11 71°", "energy_above_the_lowest_kj_per_mol": 3.0}
{"conformer": "4", "shape": "C1-C2-C5-C6 54°; C2-C5-C6-C7 144°; C5-C6-C7-C8 179°; C6-C7-C8-O9 -104°; C5-C6-C10-C11 155°", "energy_above_the_lowest_kj_per_mol": 3.4}

CC(C)(C)C[C@@H](CC=O)CCO:

{"conformer": "1", "shape": "C1-C2-C5-C6 85°; C2-C5-C6-C7 174°; C5-C6-C7-C8 -147°; C6-C7-C8-O9 4°; C5-C6-C10-C11 -180°; hydrogen bond O12-H···O9 1.97 Å", "energy_above_the_lowest_kj_per_mol": 0.0}
{"conformer": "2", "shape": "C1-C2-C5-C6 -55°; C2-C5-C6-C7 95°; C5-C6-C7-C8 -155°; C6-C7-C8-O9 22°; C5-C6-C10-C11 178°", "energy_above_the_lowest_kj_per_mol": 0.7}
{"conformer": "3", "shape": "C1-C2-C5-C6 57°; C2-C5-C6-C7 129°; C5-C6-C7-C8 -155°; C6-C7-C8-O9 -128°; C5-C6-C10-C11 -179°", "energy_above_the_lowest_kj_per_mol": 5.1}
{"conformer": "4", "shape": "C1-C2-C5-C6 54°; C2-C5-C6-C7 146°; C5-C6-C7-C8 -73°; C6-C7-C8-O9 -7°; C5-C6-C10-C11 160°", "energy_above_the_lowest_kj_per_mol": 7.2}
{"conformer": "5", "shape": "C1-C2-C5-C6 67°; C2-C5-C6-C7 100°; C5-C6-C7-C8 66°; C6-C7-C8-O9 -107°; C5-C6-C10-C11 73°", "energy_above_the_lowest_kj_per_mol": 7.6}

CC(C)(C)C[C@@H](CC=O)Oc1ccccc1:

{"conformer": "1", "shape": "C1-C2-C5-C6 -68°; C2-C5-C6-C7 158°; C5-C6-C7-C8 -78°; C6-C7-C8-O9 -6°; C5-C6-O10-C11 160°", "energy_above_the_lowest_kj_per_mol": 0.0}
{"conformer": "2", "shape": "C1-C2-C5-C6 60°; C2-C5-C6-C7 161°; C5-C6-C7-C8 53°; C6-C7-C8-O9 -124°; C5-C6-O10-C11 156°", "energy_above_the_lowest_kj_per_mol": 5.8}
{"conformer": "3", "shape": "C1-C2-C5-C6 -56°; C2-C5-C6-C7 88°; C5-C6-C7-C8 -166°; C6-C7-C8-O9 16°; C5-C6-O10-C11 79°", "energy_above_the_lowest_kj_per_mol": 8.0}
{"conformer": "4", "shape": "C1-C2-C5-C6 -58°; C2-C5-C6-C7 167°; C5-C6-C7-C8 177°; C6-C7-C8-O9 113°; C5-C6-O10-C11 138°", "energy_above_the_lowest_kj_per_mol": 8.1}
{"conformer": "5", "shape": "C1-C2-C5-C6 174°; C2-C5-C6-C7 155°; C5-C6-C7-C8 62°; C6-C7-C8-O9 138°; C5-C6-O10-C11 153°", "energy_above_the_lowest_kj_per_mol": 10.1}

CC(C)(C)C[C@@H](CC=O)c1ccncc1:

{"conformer": "1", "shape": "C1-C2-C5-C6 -56°; C2-C5-C6-C7 164°; C5-C6-C7-C8 -74°; C6-C7-C8-O9 -6°; C5-C6-C10-C11 129°", "energy_above_the_lowest_kj_per_mol": 0.0}
{"conformer": "2", "shape": "C1-C2-C5-C6 -171°; C2-C5-C6-C7 167°; C5-C6-C7-C8 -67°; C6-C7-C8-O9 125°; C5-C6-C10-C11 -56°", "energy_above_the_lowest_kj_per_mol": 4.2}
{"conformer": "3", "shape": "C1-C2-C5-C6 66°; C2-C5-C6-C7 97°; C5-C6-C7-C8 -163°; C6-C7-C8-O9 10°; C5-C6-C10-C11 128°", "energy_above_the_lowest_kj_per_mol": 4.2}
{"conformer": "4", "shape": "C1-C2-C5-C6 -49°; C2-C5-C6-C7 171°; C5-C6-C7-C8 -176°; C6-C7-C8-O9 -135°; C5-C6-C10-C11 -60°", "energy_above_the_lowest_kj_per_mol": 5.4}
{"conformer": "5", "shape": "C1-C2-C5-C6 -179°; C2-C5-C6-C7 154°; C5-C6-C7-C8 58°; C6-C7-C8-O9 -5°; C5-C6-C10-C11 138°", "energy_above_the_lowest_kj_per_mol": 7.3}

CC(C)(C)C[C@@H](Cl)CC=O:

{"conformer": "1", "shape": "C1-C2-C5-C6 -58°; C2-C5-C6-Cl7 85°; C5-C6-C8-C9 73°; C6-C8-C9-O10 5°", "energy_above_the_lowest_kj_per_mol": 0.0}
{"conformer": "2", "shape": "C1-C2-C5-C6 -61°; C2-C5-C6-Cl7 82°; C5-C6-C8-C9 168°; C6-C8-C9-O10 -19°", "energy_above_the_lowest_kj_per_mol": 4.9}
{"conformer": "3", "shape": "C1-C2-C5-C6 175°; C2-C5-C6-Cl7 146°; C5-C6-C8-C9 164°; C6-C8-C9-O10 -18°", "energy_above_the_lowest_kj_per_mol": 5.5}
{"conformer": "4", "shape": "C1-C2-C5-C6 -60°; C2-C5-C6-Cl7 85°; C5-C6-C8-C9 -54°; C6-C8-C9-O10 121°", "energy_above_the_lowest_kj_per_mol": 6.0}
{"conformer": "5", "shape": "C1-C2-C5-C6 -58°; C2-C5-C6-Cl7 87°; C5-C6-C8-C9 71°; C6-C8-C9-O10 -117°", "energy_above_the_lowest_kj_per_mol": 6.1}